## Computed bond dissociation enthalpies of CP(C)C(=O)CC1CC1 (isolated molecules, 298.15 K, ±2 kJ/mol)

{"bond": "C-P", "radicals_formed": "[CH3] + C[P]C(=O)CC1CC1", "bond_dissociation_enthalpy_kj_per_mol": 303.9}
{"bond": "C-P", "radicals_formed": "C[P]C + O=[C]CC1CC1", "bond_dissociation_enthalpy_kj_per_mol": 265.7}
{"bond": "C-C", "radicals_formed": "CP(C)[C]=O + [CH2]C1CC1", "bond_dissociation_enthalpy_kj_per_mol": 307.3}
{"bond": "C-C", "radicals_formed": "[CH2]C(=O)P(C)C + [CH]1CC1", "bond_dissociation_enthalpy_kj_per_mol": 385.1}
{"bond": "C-H", "radicals_formed": "[CH2]P(C)C(=O)CC1CC1 + [H]", "bond_dissociation_enthalpy_kj_per_mol": 403.1}
{"bond": "C-H", "radicals_formed": "CP(C)C(=O)[CH]C1CC1 + [H]", "bond_dissociation_enthalpy_kj_per_mol": 364.5}
{"bond": "C-H", "radicals_formed": "CP(C)C(=O)C[C]1CC1 + [H]", "bond_dissociation_enthalpy_kj_per_mol": 446.8}
{"bond": "C-H", "radicals_formed": "CP(C)C(=O)CC1[CH]C1 + [H]", "bond_dissociation_enthalpy_kj_per_mol": 454.4}